# Ladder of single atoms of C and N, C8N8, calculated

Start (Å):
C (-0.06, 1.36, 0.02); N (-0.14, 2.79, -0.07); C (-0.03, 3.95, 0.03); N (0.04, 5.41, 0.06); C (0.07, 6.75, -0.00); N (0.07, 8.11, 0.01); C (2.92, -0.00, -0.00); N (2.82, 1.31, -0.05); C (2.87, 2.68, -0.08); N (2.69, 4.04, -0.06); C (2.87, 5.34, 0.02); N (2.88, 6.77, 0.05); C (2.72, 8.12, 0.07); N (1.35, 1.64, 0.05); C (1.40, 4.30, 0.01); N (1.45, 6.85, -0.05)

Relaxed: C7N7 and CN
Energy released: 31.1 eV, ±2%

Relaxed positions (Å):
C -0.05 2.35 0.00
N -0.28 3.65 0.04
C 0.69 4.52 0.12
N 0.40 5.85 0.25
C -0.85 6.22 0.22
N -1.94 6.67 0.21
C 3.77 -0.24 0.14
N 3.41 0.87 -0.09
C 3.04 2.05 -0.55
N 2.60 3.07 -0.10
C 3.06 5.32 0.36
N 3.83 6.16 0.54
C 2.57 8.67 -0.39
N 0.04 1.18 -0.02
C 2.12 4.27 0.12
N 1.50 8.81 -0.85

# Snake of single atoms of Cl, Na and O, Na3Cl5O3

Start (Å):
Cl (1.12, 1.95, 0.12); Na (2.91, 2.85, -0.03); Cl (4.58, 1.54, 0.05); Na (5.67, -0.31, 0.02); O (6.94, -2.06, -0.08); Cl (8.64, -2.85, -0.09); O (10.20, -1.24, -0.01); Cl (11.41, 0.67, -0.05); Cl (12.76, 2.39, 0.03); O (14.63, 2.70, -0.07); Na (15.93, 0.97, -0.02)

Relaxed: Na3Cl5O3
Energy released: 181 kcal/mol, ±2%

Heated to 2200 K, 1.5 ps at each temperature: Na3Cl3O and 2 ClO

# Snake of single atoms of S, S12

Start (Å):
S (-0.03, -0.02, -0.01); S (1.09, 1.64, -0.07); S (2.41, 2.49, -0.07); S (3.89, 1.21, 0.03); S (4.74, -0.28, 0.01); S (5.87, -1.71, -0.07); S (7.38, -2.48, -0.03); S (8.64, -0.99, -0.08); S (9.75, 0.53, -0.10); S (10.83, 1.92, -0.01); S (12.36, 2.28, -0.03); S (13.47, 0.90, 0.03)

Relaxed: 3 S4
Energy released: 21.8 eV, ±2%

Relaxed positions (Å):
S 2.42 0.71 -0.12
S 2.67 2.59 -0.02
S 4.79 2.84 0.26
S 5.46 1.06 0.28
S 4.47 -2.26 0.07
S 5.13 -4.04 0.06
S 7.26 -3.83 0.06
S 7.57 -1.96 0.05
S 9.44 0.96 -0.57
S 8.75 2.72 -0.31
S 10.47 3.95 -0.02
S 11.95 2.77 -0.14

Heated to 2200 K, 1.5 ps at each temperature: 2 S4 and 2 S2

# Snake of single atoms of Si, Si12

Start (Å):
Si (-0.02, 0.04, -0.09); Si (1.10, 1.79, 0.02); Si (2.81, 2.80, 0.05); Si (4.46, 1.53, -0.03); Si (5.58, -0.21, 0.13); Si (6.73, -1.91, 0.00); Si (8.40, -2.77, 0.00); Si (9.92, -1.19, -0.15); Si (11.08, 0.51, -0.03); Si (12.27, 2.27, 0.05); Si (14.25, 2.57, -0.01); Si (15.54, 1.05, -0.02)

Relaxed: Si12
Energy released: 14.1 eV, ±2%